## Bond strengths, computed (gas phase, 298.15 K, some bonds left out, from a machine-learned potential, ±3 kJ/mol)

### CNC#CCP(C)NCS(=O)(=O)c1snnc1OCc1nnon1

{"bond": "C-O", "radicals_formed": "CNC#CCP(C)NCS(=O)(=O)c1snnc1[O] + [CH2]c1nnon1", "bond_dissociation_enthalpy_kj_per_mol": 227.3}
{"bond": "C-P", "radicals_formed": "[CH2]C#CNC + C[P]NCS(=O)(=O)c1snnc1OCc1nnon1", "bond_dissociation_enthalpy_kj_per_mol": 255.8}
{"bond": "C-N", "radicals_formed": "[CH3] (methyl radical) + CP(CC#C[NH])NCS(=O)(=O)c1snnc1OCc1nnon1", "bond_dissociation_enthalpy_kj_per_mol": 281.5}
{"bond": "C-S", "radicals_formed": "[CH2]NP(C)CC#CNC + O=[S](=O)c1snnc1OCc1nnon1", "bond_dissociation_enthalpy_kj_per_mol": 307.9}
{"bond": "C-P", "radicals_formed": "CNC#CC[P]NCS(=O)(=O)c1snnc1OCc1nnon1 + [CH3] (methyl radical)", "bond_dissociation_enthalpy_kj_per_mol": 310.6}
{"bond": "N-H", "radicals_formed": "C[N]C#CCP(C)NCS(=O)(=O)c1snnc1OCc1nnon1 + [H] (hydrogen atom)", "bond_dissociation_enthalpy_kj_per_mol": 350.1}
{"bond": "C-H", "radicals_formed": "CNC#C[CH]P(C)NCS(=O)(=O)c1snnc1OCc1nnon1 + [H] (hydrogen atom)", "bond_dissociation_enthalpy_kj_per_mol": 351.1}
{"bond": "C-N", "radicals_formed": "CNC#CCP(C)[NH] + [CH2]S(=O)(=O)c1snnc1OCc1nnon1", "bond_dissociation_enthalpy_kj_per_mol": 351.3}
{"bond": "C-S", "radicals_formed": "CNC#CCP(C)NC[S](=O)=O + [c]1snnc1OCc1nnon1", "bond_dissociation_enthalpy_kj_per_mol": 360.5}
{"bond": "N-P", "radicals_formed": "CNC#CC[P]C + [NH]CS(=O)(=O)c1snnc1OCc1nnon1", "bond_dissociation_enthalpy_kj_per_mol": 366.0}
{"bond": "C-H", "radicals_formed": "CNC#CCP(C)N[CH]S(=O)(=O)c1snnc1OCc1nnon1 + [H] (hydrogen atom)", "bond_dissociation_enthalpy_kj_per_mol": 366.8}
{"bond": "C-H", "radicals_formed": "CNC#CCP(C)NCS(=O)(=O)c1snnc1O[CH]c1nnon1 + [H] (hydrogen atom)", "bond_dissociation_enthalpy_kj_per_mol": 376.2}
{"bond": "N-H", "radicals_formed": "CNC#CCP(C)[N]CS(=O)(=O)c1snnc1OCc1nnon1 + [H] (hydrogen atom)", "bond_dissociation_enthalpy_kj_per_mol": 391.0}
{"bond": "C-H", "radicals_formed": "[CH2]NC#CCP(C)NCS(=O)(=O)c1snnc1OCc1nnon1 + [H] (hydrogen atom)", "bond_dissociation_enthalpy_kj_per_mol": 395.0}
{"bond": "C-H", "radicals_formed": "[CH2]P(CC#CNC)NCS(=O)(=O)c1snnc1OCc1nnon1 + [H] (hydrogen atom)", "bond_dissociation_enthalpy_kj_per_mol": 410.8}
{"bond": "C-C", "radicals_formed": "[C]#CNC + [CH2]P(C)NCS(=O)(=O)c1snnc1OCc1nnon1", "bond_dissociation_enthalpy_kj_per_mol": 439.3}
{"bond": "C-O", "radicals_formed": "CNC#CCP(C)NCS(=O)(=O)c1[c]nns1 + [O]Cc1nnon1", "bond_dissociation_enthalpy_kj_per_mol": 450.5}
{"bond": "C-C", "radicals_formed": "[CH2]Oc1nnsc1S(=O)(=O)CNP(C)CC#CNC + [c]1nnon1", "bond_dissociation_enthalpy_kj_per_mol": 472.1}
{"bond": "C-N", "radicals_formed": "C[NH] + [C]#CCP(C)NCS(=O)(=O)c1snnc1OCc1nnon1", "bond_dissociation_enthalpy_kj_per_mol": 497.4}

### CNC#Cc1onnc1C#N

{"bond": "C-N", "radicals_formed": "[CH3] (methyl radical) + N#Cc1nnoc1C#C[NH]", "bond_dissociation_enthalpy_kj_per_mol": 284.8}
{"bond": "N-H", "radicals_formed": "C[N]C#Cc1onnc1C#N + [H] (hydrogen atom)", "bond_dissociation_enthalpy_kj_per_mol": 350.0}
{"bond": "C-H", "radicals_formed": "[CH2]NC#Cc1onnc1C#N + [H] (hydrogen atom)", "bond_dissociation_enthalpy_kj_per_mol": 395.4}
{"bond": "C-N", "radicals_formed": "C[NH] + [C]#Cc1onnc1C#N", "bond_dissociation_enthalpy_kj_per_mol": 521.8}
{"bond": "C-C", "radicals_formed": "CNC#Cc1[c]nno1 + [C]#N", "bond_dissociation_enthalpy_kj_per_mol": 586.0}

### CNC(=CC1CCCCC(CO)C1)c1ccccc1

{"bond": "C-N", "radicals_formed": "[CH3] (methyl radical) + [NH]C(=CC1CCCCC(CO)C1)c1ccccc1", "bond_dissociation_enthalpy_kj_per_mol": 288.2}
{"bond": "C-H", "radicals_formed": "CNC(=C[C]1CCCCC(CO)C1)c1ccccc1 + [H] (hydrogen atom)", "bond_dissociation_enthalpy_kj_per_mol": 344.1}
{"bond": "C-C", "radicals_formed": "CNC(=CC1C[CH]CCCC1)c1ccccc1 + [CH2]O", "bond_dissociation_enthalpy_kj_per_mol": 350.5}
{"bond": "N-H", "radicals_formed": "C[N]C(=CC1CCCCC(CO)C1)c1ccccc1 + [H] (hydrogen atom)", "bond_dissociation_enthalpy_kj_per_mol": 361.2}
{"bond": "C-N", "radicals_formed": "C[NH] + OCC1CCCCC(C=[C]c2ccccc2)C1", "bond_dissociation_enthalpy_kj_per_mol": 385.7}
{"bond": "C-H", "radicals_formed": "[CH2]NC(=CC1CCCCC(CO)C1)c1ccccc1 + [H] (hydrogen atom)", "bond_dissociation_enthalpy_kj_per_mol": 390.0}
{"bond": "C-H", "radicals_formed": "CNC(=CC1CCCC[C](CO)C1)c1ccccc1 + [H] (hydrogen atom)", "bond_dissociation_enthalpy_kj_per_mol": 396.9}
{"bond": "C-H", "radicals_formed": "CNC(=CC1CCCCC([CH]O)C1)c1ccccc1 + [H] (hydrogen atom)", "bond_dissociation_enthalpy_kj_per_mol": 397.7}
{"bond": "C-O", "radicals_formed": "[CH2]C1CCCCC(C=C(NC)c2ccccc2)C1 + [OH] (hydroxyl radical)", "bond_dissociation_enthalpy_kj_per_mol": 398.9}
{"bond": "C-H", "radicals_formed": "CNC(=CC1[CH]C(CO)CCCC1)c1ccccc1 + [H] (hydrogen atom)", "bond_dissociation_enthalpy_kj_per_mol": 400.9}
{"bond": "C-H", "radicals_formed": "CNC(=CC1CCC[CH]C(CO)C1)c1ccccc1 + [H] (hydrogen atom)", "bond_dissociation_enthalpy_kj_per_mol": 401.7}
{"bond": "C-H", "radicals_formed": "CNC(=CC1C[CH]CCC(CO)C1)c1ccccc1 + [H] (hydrogen atom)", "bond_dissociation_enthalpy_kj_per_mol": 406.1}
{"bond": "C-H", "radicals_formed": "CNC(=CC1CC[CH]CC(CO)C1)c1ccccc1 + [H] (hydrogen atom)", "bond_dissociation_enthalpy_kj_per_mol": 407.4}
{"bond": "C-C", "radicals_formed": "[CH]=C(NC)c1ccccc1 + OCC1C[CH]CCCC1", "bond_dissociation_enthalpy_kj_per_mol": 411.7}
{"bond": "C-H", "radicals_formed": "CNC(=CC1[CH]CCCC(CO)C1)c1ccccc1 + [H] (hydrogen atom)", "bond_dissociation_enthalpy_kj_per_mol": 411.9}
{"bond": "O-H", "radicals_formed": "CNC(=CC1CCCCC(C[O])C1)c1ccccc1 + [H] (hydrogen atom)", "bond_dissociation_enthalpy_kj_per_mol": 438.1}
{"bond": "C-H", "radicals_formed": "CNC(=[C]C1CCCCC(CO)C1)c1ccccc1 + [H] (hydrogen atom)", "bond_dissociation_enthalpy_kj_per_mol": 454.8}
{"bond": "C-H", "radicals_formed": "CNC(=CC1CCCCC(CO)C1)c1c[c]ccc1 + [H] (hydrogen atom)", "bond_dissociation_enthalpy_kj_per_mol": 471.0}
{"bond": "C-H", "radicals_formed": "CNC(=CC1CCCCC(CO)C1)c1[c]cccc1 + [H] (hydrogen atom)", "bond_dissociation_enthalpy_kj_per_mol": 471.3}
{"bond": "C-H", "radicals_formed": "CNC(=CC1CCCCC(CO)C1)c1cc[c]cc1 + [H] (hydrogen atom)", "bond_dissociation_enthalpy_kj_per_mol": 472.3}
{"bond": "C-C", "radicals_formed": "CN[C]=CC1CCCCC(CO)C1 + [c]1ccccc1 (phenyl radical)", "bond_dissociation_enthalpy_kj_per_mol": 477.0}

### CNC(=NC1(Cl)CCCCC1)c1cc(F)nc(C(C)=O)n1

{"bond": "C-Cl", "radicals_formed": "CNC(=N[C]1CCCCC1)c1cc(F)nc(C(C)=O)n1 + [Cl] (chlorine atom)", "bond_dissociation_enthalpy_kj_per_mol": 276.1}
{"bond": "C-N", "radicals_formed": "CNC(=[N])c1cc(F)nc(C(C)=O)n1 + Cl[C]1CCCCC1", "bond_dissociation_enthalpy_kj_per_mol": 315.7}
{"bond": "C-N", "radicals_formed": "[CH3] (methyl radical) + CC(=O)c1nc(F)cc(C([NH])=NC2(Cl)CCCCC2)n1", "bond_dissociation_enthalpy_kj_per_mol": 339.0}
{"bond": "C-C", "radicals_formed": "CNC(=NC1(Cl)CCCCC1)c1cc(F)nc([C]=O)n1 + [CH3] (methyl radical)", "bond_dissociation_enthalpy_kj_per_mol": 364.4}
{"bond": "C-H", "radicals_formed": "[CH2]NC(=NC1(Cl)CCCCC1)c1cc(F)nc(C(C)=O)n1 + [H] (hydrogen atom)", "bond_dissociation_enthalpy_kj_per_mol": 383.8}
{"bond": "C-C", "radicals_formed": "CNC(=NC1(Cl)CCCCC1)c1cc(F)n[c]n1 + C[C]=O (acetyl radical)", "bond_dissociation_enthalpy_kj_per_mol": 384.1}
{"bond": "C-N", "radicals_formed": "C[NH] + CC(=O)c1nc(F)cc([C]=NC2(Cl)CCCCC2)n1", "bond_dissociation_enthalpy_kj_per_mol": 386.6}
{"bond": "C-H", "radicals_formed": "[CH2]C(=O)c1nc(F)cc(C(=NC2(Cl)CCCCC2)NC)n1 + [H] (hydrogen atom)", "bond_dissociation_enthalpy_kj_per_mol": 398.6}
{"bond": "N-H", "radicals_formed": "C[N]C(=NC1(Cl)CCCCC1)c1cc(F)nc(C(C)=O)n1 + [H] (hydrogen atom)", "bond_dissociation_enthalpy_kj_per_mol": 413.6}
{"bond": "C-C", "radicals_formed": "CN[C]=NC1(Cl)CCCCC1 + CC(=O)c1n[c]cc(F)n1", "bond_dissociation_enthalpy_kj_per_mol": 413.9}
{"bond": "C-H", "radicals_formed": "CNC(=NC1(Cl)CC[CH]CC1)c1cc(F)nc(C(C)=O)n1 + [H] (hydrogen atom)", "bond_dissociation_enthalpy_kj_per_mol": 415.0}
{"bond": "C-H", "radicals_formed": "CNC(=NC1(Cl)C[CH]CCC1)c1cc(F)nc(C(C)=O)n1 + [H] (hydrogen atom)", "bond_dissociation_enthalpy_kj_per_mol": 415.8}
{"bond": "C-H", "radicals_formed": "CNC(=NC1(Cl)CCCCC1)c1[c]c(F)nc(C(C)=O)n1 + [H] (hydrogen atom)", "bond_dissociation_enthalpy_kj_per_mol": 492.7}
{"bond": "C-F", "radicals_formed": "CNC(=NC1(Cl)CCCCC1)c1c[c]nc(C(C)=O)n1 + [F] (fluorine atom)", "bond_dissociation_enthalpy_kj_per_mol": 528.5}

### CNC(=NO)c1ccc(S(N)(=O)=O)c(P(C)C)c1

{"bond": "N-O", "radicals_formed": "CNC(=[N])c1ccc(S(N)(=O)=O)c(P(C)C)c1 + [OH] (hydroxyl radical)", "bond_dissociation_enthalpy_kj_per_mol": 268.9}
{"bond": "C-N", "radicals_formed": "[CH3] (methyl radical) + CP(C)c1cc(C([NH])=NO)ccc1S(N)(=O)=O", "bond_dissociation_enthalpy_kj_per_mol": 303.6}
{"bond": "C-P", "radicals_formed": "CNC(=NO)c1ccc(S(N)(=O)=O)c([P]C)c1 + [CH3] (methyl radical)", "bond_dissociation_enthalpy_kj_per_mol": 308.7}
{"bond": "N-S", "radicals_formed": "CNC(=NO)c1ccc([S](=O)=O)c(P(C)C)c1 + [NH2] (amino radical)", "bond_dissociation_enthalpy_kj_per_mol": 328.8}
{"bond": "C-S", "radicals_formed": "CNC(=NO)c1cc[c]c(P(C)C)c1 + N[S](=O)=O", "bond_dissociation_enthalpy_kj_per_mol": 357.0}
{"bond": "O-H", "radicals_formed": "CNC(=N[O])c1ccc(S(N)(=O)=O)c(P(C)C)c1 + [H] (hydrogen atom)", "bond_dissociation_enthalpy_kj_per_mol": 360.6}
{"bond": "C-P", "radicals_formed": "CNC(=NO)c1c[c]c(S(N)(=O)=O)cc1 + C[P]C", "bond_dissociation_enthalpy_kj_per_mol": 370.6}
{"bond": "N-H", "radicals_formed": "C[N]C(=NO)c1ccc(S(N)(=O)=O)c(P(C)C)c1 + [H] (hydrogen atom)", "bond_dissociation_enthalpy_kj_per_mol": 384.8}
{"bond": "C-H", "radicals_formed": "[CH2]NC(=NO)c1ccc(S(N)(=O)=O)c(P(C)C)c1 + [H] (hydrogen atom)", "bond_dissociation_enthalpy_kj_per_mol": 386.2}
{"bond": "C-N", "radicals_formed": "C[NH] + CP(C)c1cc([C]=NO)ccc1S(N)(=O)=O", "bond_dissociation_enthalpy_kj_per_mol": 403.5}
{"bond": "C-H", "radicals_formed": "[CH2]P(C)c1cc(C(=NO)NC)ccc1S(N)(=O)=O + [H] (hydrogen atom)", "bond_dissociation_enthalpy_kj_per_mol": 414.0}
{"bond": "N-H", "radicals_formed": "CNC(=NO)c1ccc(S([NH])(=O)=O)c(P(C)C)c1 + [H] (hydrogen atom)", "bond_dissociation_enthalpy_kj_per_mol": 455.6}
{"bond": "C-H", "radicals_formed": "CNC(=NO)c1[c]c(P(C)C)c(S(N)(=O)=O)cc1 + [H] (hydrogen atom)", "bond_dissociation_enthalpy_kj_per_mol": 468.9}
{"bond": "C-C", "radicals_formed": "CN[C]=NO + CP(C)c1c[c]ccc1S(N)(=O)=O", "bond_dissociation_enthalpy_kj_per_mol": 470.6}
{"bond": "C-H", "radicals_formed": "CNC(=NO)c1[c]cc(S(N)(=O)=O)c(P(C)C)c1 + [H] (hydrogen atom)", "bond_dissociation_enthalpy_kj_per_mol": 473.9}
{"bond": "C-H", "radicals_formed": "CNC(=NO)c1c[c]c(S(N)(=O)=O)c(P(C)C)c1 + [H] (hydrogen atom)", "bond_dissociation_enthalpy_kj_per_mol": 479.7}